**Isomers (calculated, gas phase, 298.15 K)**

C3H4BrNO2 (±0.007 eV):

| isomer | relative enthalpy (eV) |
| --- | --- |
| O=C1N[C@H](Br)[C@@H]1O | 0.000 |
| O=C1N[C@H](Br)[C@H]1O | 0.050 |

C8H12N6O2 (±0.011 eV):

| isomer | relative enthalpy (eV) |
| --- | --- |
| NN(C(=O)[C@]12CC[C@H]1CNC2)c1nnon1 | 0.000 |
| NN(C(=O)[C@]12CC[C@@H]1CNC2)c1nnon1 | 1.158 |

C10H17NO2 (±0.02 eV):

| isomer | relative enthalpy (eV) |
| --- | --- |
| O=C(O)[C@]12CCCC[C@@H]1CNCC2 | 0.000 |
| O=C(O[C@H]1CCNC1)C1CCCC1 | 0.749 |
| O=C(OC1CNC1)C1CCCCC1 | 1.375 |

C11H12BrF3 (±0.03 eV):

| isomer | relative enthalpy (eV) |
| --- | --- |
| Cc1ccc([C@H](Br)CCC(F)(F)F)cc1 | 0.000 |
| FC(F)(F)CC[C@H](CBr)c1ccccc1 | 0.099 |
| Cc1ccc(CC[C@H](Br)C(F)(F)F)cc1 | 0.149 |